# Bond lengths and angles, computed (isolated molecules, atoms numbered as in the SMILES, hydrogens last)

## C#C[C@H]1c2ncnnc2CC[C@@H]1Oc1ccc(OC(F)(F)F)cn1

bond: length (Å)
- C1#C2: 1.205
- C2-C3: 1.463
- C3-C4: 1.515
- C4:N5: 1.322
- N5:C6: 1.336
- C6:N7: 1.328
- N7:N8: 1.330
- N8:C9: 1.330
- C9-C10: 1.501
- C10-C11: 1.524
- C11-C12: 1.520
- C12-O13: 1.436
- O13-C14: 1.348
- C14:C15: 1.403
- C15:C16: 1.377
- C16:C17: 1.392
- C17-O18: 1.396
- O18-C19: 1.350
- C19-F20: 1.334
- C19-F21: 1.332
- C19-F22: 1.317
- C17:C23: 1.377
- C23:N24: 1.342
- C12-C3: 1.529
- N24:C14: 1.319
- C9:C4: 1.403

angle: value (degrees)
- C1-C2-C3: 178.3
- C2-C3-C4: 109.9
- C2-C3-C12: 110.5
- C4-C3-C12: 111.0
- C3-C4-N5: 117.6
- C3-C4-C9: 121.8
- N5-C4-C9: 120.6
- C4-N5-C6: 115.0
- N5-C6-N7: 126.8
- C6-N7-N8: 117.8
- N7-N8-C9: 119.2
- N8-C9-C10: 116.9
- N8-C9-C4: 120.5
- C10-C9-C4: 122.5

## C#C[C@H]1c2ncsc2[C@H](CO)[C@H]1C

bond: length (Å)
- C1#C2: 1.206
- C2-C3: 1.465
- C3-C4: 1.506
- C4:N5: 1.367
- N5:C6: 1.302
- C6:S7: 1.738
- S7:C8: 1.710
- C8-C9: 1.498
- C9-C10: 1.524
- C10-O11: 1.415
- C9-C12: 1.553
- C12-C13: 1.516
- C12-C3: 1.564
- C8:C4: 1.358

angle: value (degrees)
- C1-C2-C3: 178.9
- C2-C3-C4: 110.7
- C2-C3-C12: 113.6
- C4-C3-C12: 100.9
- C3-C4-N5: 131.1
- C3-C4-C8: 111.4
- N5-C4-C8: 117.4
- C4-N5-C6: 108.6
- N5-C6-S7: 115.9
- C6-S7-C8: 88.6
- S7-C8-C9: 137.3
- S7-C8-C4: 109.4
- C9-C8-C4: 113.2
- C8-C9-C10: 114.4

## C#C[C@H]1c2ncsc2[C@H](CO)[C@@H]1C

bond: length (Å)
- C1#C2: 1.205
- C2-C3: 1.459
- C3-C4: 1.505
- C4:N5: 1.367
- N5:C6: 1.302
- C6:S7: 1.736
- S7:C8: 1.711
- C8-C9: 1.497
- C9-C10: 1.527
- C10-O11: 1.416
- C9-C12: 1.561
- C12-C13: 1.516
- C12-C3: 1.559
- C8:C4: 1.360

angle: value (degrees)
- C1-C2-C3: 178.4
- C2-C3-C4: 114.9
- C2-C3-C12: 112.5
- C4-C3-C12: 101.3
- C3-C4-N5: 131.2
- C3-C4-C8: 111.4
- N5-C4-C8: 117.3
- C4-N5-C6: 108.7
- N5-C6-S7: 116.0
- C6-S7-C8: 88.6
- S7-C8-C9: 137.0
- S7-C8-C4: 109.4
- C9-C8-C4: 113.2
- C8-C9-C10: 111.4